**Isomers (calculated, gas phase, 298.15 K, ±0.2 kcal/mol)**

C13H24N2:

isomer	enthalpy above the lowest of these (kcal/mol)
C1C[C@H]2CCNC[C@@H]2[C@H]2CCNC[C@H]2C1	0.0
C1C[C@H]2CCNC[C@@H]2[C@H]2CCNC[C@@H]2C1	1.4
C1C[C@H]2CCNC[C@H]2[C@@H]2CCNC[C@H]2C1	2.5
C1C[C@H]2CCNC[C@@H]2[C@@H]2CCNC[C@H]2C1	5.9

C10H12O2:

isomer	enthalpy above the lowest of these (kcal/mol)
C#CC/C=C/C(=O)OCC(=C)C	0.0
C#CC/C=C\C(=O)OCC(=C)C	2.1

C3H7NS:

isomer	enthalpy above the lowest of these (kcal/mol)
N/C=C\CS	0.0
N/C=C/CS	0.8